Calculated geometry (gas phase, Å, at the energy minimum):

46
C16H27N3
H 1.5029 -2.2759 1.4622
H 1.5312 -1.3993 -2.0024
C -0.0201 0.4929 -2.7769
C -0.1445 1.9351 5.8344
C -0.9502 -1.9381 -2.7887
H 1.2852 1.6747 1.0601
H 0.8573 -0.0158 -3.1711
C 0.1325 3.8698 4.4525
C -1.2408 -0.4336 -2.8448
H -0.2274 1.4810 6.8124
H -0.1836 1.3281 -3.4595
H -0.0880 -2.0780 1.2343
C 1.0592 -0.8706 0.0426
H -0.3777 1.9848 -1.3088
H 0.8223 -1.9202 -4.0346
H -0.2487 -3.5215 -1.5474
H -0.3513 0.0661 4.8047
C 0.0906 0.3114 -0.1086
H 0.2692 4.9368 4.3404
N 0.7889 -1.5737 1.3105
N -0.2070 0.8506 2.3196
H -1.7626 -0.2533 -3.7832
H 2.0662 -0.4508 0.1358
C -0.2101 1.1351 4.7070
H -0.9344 -0.0716 -0.0699
H 0.0613 -3.4909 -3.8583
C 0.0244 3.3146 5.7189
H -1.0185 -2.2312 -0.6704
C 0.0777 3.0731 3.3110
C 0.2784 1.1167 -1.4051
H 0.1770 3.5358 2.3405
N -0.8450 -2.1244 -5.2426
H -1.6872 -2.6812 -5.3105
H -1.9249 -2.4374 -2.8580
H -1.9418 -0.1788 -2.0453
H -0.2721 -2.3673 -6.0388
C -0.1456 -2.4218 -3.9948
H 0.0738 3.9376 6.5999
H -0.3654 2.2020 0.7674
C -0.1017 1.6898 3.4214
H 1.7338 -2.6721 -0.8415
H 1.2971 1.5181 -1.4153
C 1.0668 -1.8571 -1.1323
C -0.3173 -2.4333 -1.4848
C 0.2382 1.3316 1.0298
H 0.1317 -0.0877 2.4885
SMILES: NC[C@@H]1CCC[C@H](CNc2ccccc2)[C@@H](N)CC1